Calculated positions (Å) and forces (eV/Å, ±0.009), distorted molecules. Atoms in the order of the SMILES, hydrogens last

## C=C(CO/C=C\CN)Cc1ccccc1

Energy above the relaxed shape: 2.52 eV

32
positions, forces
C -0.13 -1.24 3.09 -3.25 -3.11 5.96
C -0.01 -0.67 1.96 0.46 0.44 -3.59
C -1.00 -0.88 0.81 -1.30 0.84 2.41
O -0.31 -1.23 -0.32 -0.67 -0.75 -2.62
C -1.11 -1.16 -1.52 1.07 0.96 2.56
C -0.68 -1.70 -2.63 1.04 0.01 -1.75
C 0.56 -2.54 -2.89 -2.64 -2.94 6.66
N 0.19 -3.95 -3.23 0.96 -0.41 4.11
C 1.21 0.09 1.64 0.64 2.64 -0.45
C 0.77 1.58 1.24 2.08 -3.61 -5.19
C 0.85 1.88 -0.21 -1.37 0.56 4.23
C 0.36 3.10 -0.58 1.38 0.69 -4.58
C -0.01 4.14 0.23 -0.40 -3.73 5.17
C -0.15 3.77 1.62 1.76 -0.59 -1.51
C 0.32 2.49 2.08 -1.62 2.35 2.62
H 0.48 -1.10 4.02 -0.11 0.08 -1.41
H -1.11 -1.87 3.41 2.20 1.37 -1.17
H -1.49 0.12 0.63 0.06 -0.74 0.21
H -1.76 -1.63 1.19 0.76 0.77 -0.82
H -1.96 -0.46 -1.43 0.36 -0.65 -0.08
H -1.23 -1.44 -3.52 -0.35 -0.12 -0.05
H 1.20 -2.25 -3.57 2.70 1.97 -3.44
H 1.16 -2.61 -1.86 -1.17 0.25 -2.16
H -0.31 -3.95 -4.04 -1.76 -0.27 -2.23
H -0.36 -4.42 -2.42 1.10 1.28 -2.08
H 1.80 -0.42 0.82 -0.66 0.94 1.02
H 1.82 0.29 2.55 -0.07 -0.79 -0.42
H 1.11 1.12 -0.88 0.50 -0.87 -1.01
H 0.45 3.38 -1.68 -0.26 -0.58 1.25
H -0.34 5.04 -0.07 -0.81 2.79 -1.25
H -0.39 4.52 2.32 -0.49 0.45 0.62
H 0.29 2.17 3.16 -0.16 0.81 -1.04

## CC(=O)O[SiH2]CCCO

Energy above the relaxed shape: 8.08 eV

21
positions, forces
C -1.38 2.73 -2.37 1.85 1.61 -6.05
C -1.05 1.95 -1.29 4.57 -4.63 6.10
O -0.32 2.34 -0.32 -2.69 -0.88 -2.94
O -1.31 0.47 -1.29 -0.26 5.46 -0.96
Si -0.79 -0.27 0.14 -4.06 -3.08 -3.43
C 0.95 -0.57 -0.20 -0.31 -3.84 3.08
C 1.53 -1.03 1.15 6.95 3.40 -4.07
C 1.16 -2.32 1.50 -1.82 7.89 15.78
O -0.32 -2.02 2.08 -0.25 -9.02 -12.96
H -1.36 2.17 -3.43 1.29 0.72 2.25
H -2.36 2.81 -2.57 -4.66 0.70 0.48
H -0.96 3.78 -2.50 -0.16 -1.73 0.68
H -1.86 -1.58 -0.56 1.76 1.45 1.87
H -1.43 0.46 1.21 0.39 0.04 0.69
H 1.32 0.30 -0.47 2.03 4.84 -0.99
H 1.32 -1.21 -0.96 -0.71 -1.07 -0.92
H 1.61 -0.16 1.75 -1.07 -0.12 1.65
H 2.81 -1.06 1.06 -2.78 -0.32 -0.40
H 1.74 -2.46 2.80 -1.23 -0.57 -4.22
H 1.10 -3.02 0.94 -0.56 -8.65 -6.77
H -0.25 -1.55 2.74 1.71 7.81 11.12